## Enthalpies of isomers of C12H13FNOP (computed, isolated molecules, 298.15 K, machine-learned potential, ±0.03 eV)

{"isomer": "CP(C)c1cccc2c(NO)c(F)ccc12", "relative_enthalpy_ev": 1.199}
{"isomer": "COc1cc2cc(F)ccc2nc1P(C)C", "relative_enthalpy_ev": 0.000}